## Deprotonation enthalpies, calculated (gas phase, 298.15 K, ±0.5 kcal/mol)

### NC(=O)CC(=O)Nc1cccc(Cl)c1

ion formed: atom | deprotonation enthalpy (kcal/mol)
NC(=O)CC(=O)[N-]c1cccc(Cl)c1: N | 334.2
[NH-]C(=O)CC(=O)Nc1cccc(Cl)c1: N | 339.1
NC(=O)[CH-]C(=O)Nc1cccc(Cl)c1: C | 339.7

### N#Cc1cc(C2CC2)n[nH]1

N#Cc1cc(C2CC2)n[n-]1: N | 334.1

### C#CCC1OC1CC

[C-]#CCC1OC1CC: C | 375.4

### OCc1nc(S)co1

OCc1nc([S-])co1: S | 334.9
[O-]Cc1nc(S)co1: O | 365.6